## Bond lengths and angles of C1CC[C@@H](C2CC2)[C@@H](C2CC2)C1, computed (isolated molecules, atoms numbered as in the SMILES, hydrogens last)

bond: length (Å)
C1-C2: 1.525
C2-C3: 1.526
C3-C4: 1.532
C4-C5: 1.512
C5-C6: 1.502
C6-C7: 1.504
C4-C8: 1.538
C8-C9: 1.507
C9-C10: 1.500
C10-C11: 1.507
C8-C12: 1.529
C12-C1: 1.525
C7-C5: 1.503
C11-C9: 1.501

angle: value (degrees)
C2-C1-C12: 111.1
C1-C2-C3: 110.8
C2-C3-C4: 112.2
C3-C4-C5: 111.5
C3-C4-C8: 109.8
C5-C4-C8: 113.2
C4-C5-C6: 119.6
C4-C5-C7: 118.2
C6-C5-C7: 60.1
C5-C6-C7: 60.0
C6-C7-C5: 59.9
C4-C8-C9: 112.9
C4-C8-C12: 111.4
C9-C8-C12: 111.4